Enthalpies of homolysis of CC(=O)NCNC(=O)C(N)C(=O)O (calculated, isolated molecules, 298.15 K, from a machine-learned potential, ±2 kJ/mol):

bond: radicals formed; enthalpy of homolysis (kJ/mol)
C-C: [CH3] + NC(C(=O)O)C(=O)NCN[C]=O; 375
C-N: C[C]=O + [NH]CNC(=O)C(N)C(=O)O; 416
C-N: CC([NH])=O + [CH2]NC(=O)C(N)C(=O)O; 386
C-N: [CH2]NC(C)=O + [NH]C(=O)C(N)C(=O)O; 402
C-N: CC(=O)NC[NH] + NC([C]=O)C(=O)O; 441
C-C: CC(=O)NCN[C]=O + N[CH]C(=O)O; 303
C-N: CC(=O)NCNC(=O)[CH]C(=O)O + [NH2]; 346
C-C: CC(=O)NCNC(=O)[CH]N + O=[C]O; 337
C-O: CC(=O)NCNC(=O)C(N)[C]=O + [OH]; 476
C-H: [CH2]C(=O)NCNC(=O)C(N)C(=O)O + [H]; 415
N-H: CC(=O)[N]CNC(=O)C(N)C(=O)O + [H]; 465
C-H: CC(=O)N[CH]NC(=O)C(N)C(=O)O + [H]; 402
N-H: CC(=O)NC[N]C(=O)C(N)C(=O)O + [H]; 477
C-H: CC(=O)NCNC(=O)[C](N)C(=O)O + [H]; 313
N-H: CC(=O)NCNC(=O)C([NH])C(=O)O + [H]; 425
O-H: CC(=O)NCNC(=O)C(N)C([O])=O + [H]; 484